Calculated tautomeric equilibria (gas phase, 298.15 K, from a machine-learned potential, ±3 kJ/mol)

| tautomer A | tautomer B | ΔH (A to B) (kJ/mol) | ΔG (A to B) (kJ/mol) |
| --- | --- | --- | --- |
| C=C(O)OC1C=CC(C(=C)C)C=C1 | C=C(C)C1C=CC(OC(C)=O)C=C1 | -111 | -114 |
| OC(CF)=NCC(F)(F)F | O=C(CF)NCC(F)(F)F | -60 | -60 |
| OC(=CF)NCC(F)(F)F | O=C(CF)NCC(F)(F)F | -119 | -120 |
| C=C1C=C(C(=O)O)NC(C(F)(F)F)=N1 | Cc1cc(C(=O)O)nc(C(F)(F)F)n1 | -72 | -73 |
| C=C1C=C(C(=O)O)N=C(C(F)(F)F)N1 | Cc1cc(C(=O)O)nc(C(F)(F)F)n1 | -73 | -76 |
| CSCOC(O)=CC1CC1 | CSCOC(=O)CC1CC1 | -100 | -101 |
| CS(=O)C=C(O)OC(O)=Cc1ccc(N)cc1 | CS(=O)CC(=O)OC(=O)Cc1ccc(N)cc1 | -130 | -131 |
| CS(=O)CC(=O)OC(O)=Cc1ccc(N)cc1 | CS(=O)CC(=O)OC(=O)Cc1ccc(N)cc1 | -68 | -67 |
| CS(=O)C=C(O)OC(=O)Cc1ccc(N)cc1 | CS(=O)CC(=O)OC(=O)Cc1ccc(N)cc1 | -48 | -47 |
| OC1=CC(c2ccccc2)CCN1Cl | O=C1CC(c2ccccc2)CCN1Cl | -80 | -80 |
| CP(C)C=NOC(O)=CCl | CP(C)C=NOC(=O)CCl | -78 | -78 |
| CC(C)(C)C(CC(F)(F)F)C(O)=NCC1CC1 | CC(C)(C)C(CC(F)(F)F)C(=O)NCC1CC1 | -65 | -68 |
| CC(C)(C)C(CC(F)(F)F)=C(O)NCC1CC1 | CC(C)(C)C(CC(F)(F)F)C(=O)NCC1CC1 | -125 | -127 |